## Reaction thermochemistry (computed, gas phase, 298.15 K, ±0.017 to 0.04 eV)

reaction: heat of reaction (eV) | ΔG (eV)
CC(=O)CCC(Cl)=C=O + CN (methylamine) → CN=C(C)CCC(Cl)=C=O + O (water): -0.047 | 0.005
CC(=O)CCC(Cl)=C=O + C (methane) → CCCC(C)=O + O=C=CCl: 0.290 | 0.193
C=Cc1ccc2nc(N(C)C)[nH]c2c1 + Br (hydrogen bromide) → CC(Br)c1ccc2nc(N(C)C)[nH]c2c1: -0.722 | -0.239
C=Cc1ccc2nc(N(C)C)[nH]c2c1 + BrBr (bromine) → CN(C)c1nc2ccc(C(Br)CBr)cc2[nH]1: -1.173 | -0.657
CCCS + C (methane) → CCC (propane) + CS (methanethiol): 0.161 | 0.101
CCCS + ClCl (chlorine) → SCCCCl + Cl (hydrogen chloride): -1.268 | -1.234
O=C(O)C1C=C(c2ccc([N+](=O)[O-])cc2)C1 + O[N+](=O)[O-] (nitric acid) → O=C(O)C1C=C(c2ccc([N+](=O)[O-])cc2[N+](=O)[O-])C1 + O (water): -0.988 | -0.912
O=C(O)C1C=C(c2ccc([N+](=O)[O-])cc2)C1 + [H][H] (hydrogen) → O=C(O)C1CC(c2ccc([N+](=O)[O-])cc2)C1: -1.261 | -0.859
COC1CCC(C(=O)O)C1 + CO (methanol) → COC(=O)C1CCC(OC)C1 + O (water): -0.212 | -0.156
COC1CCC(C(=O)O)C1 + C (methane) → COC1CCC(C)C1 + O=CO (formic acid): 0.435 | 0.326
C[Si](C)(C)C1CCOCC1 + ClCl (chlorine) → C[Si](C)(CCl)C1CCOCC1 + Cl (hydrogen chloride): -1.126 | -1.098
C[Si](C)(C)C1CCOCC1 + ClCl (chlorine) → C[Si](C)(C)C1CCOC(Cl)C1 + Cl (hydrogen chloride): -1.508 | -1.478
CCc1ccc2ccc(S)nc2c1 + ClCl (chlorine) → CCc1cc(Cl)c2ccc(S)nc2c1 + Cl (hydrogen chloride): -1.274 | -1.251
CCc1ccc2ccc(S)nc2c1 + ClCl (chlorine) → CC(Cl)c1ccc2ccc(S)nc2c1 + Cl (hydrogen chloride): -1.305 | -1.264
O=[N+]([O-])Cc1cccs1 + O[N+](=O)[O-] (nitric acid) → O=[N+]([O-])Cc1cc([N+](=O)[O-])cs1 + O (water): -1.196 | -1.130
O=[N+]([O-])Cc1cccs1 + ClCl (chlorine) → O=[N+]([O-])Cc1cc(Cl)cs1 + Cl (hydrogen chloride): -1.166 | -1.143